## Acidities of CP(C)NCC(=O)O (calculated, gas phase, 298.15 K, ±1.9 kJ/mol)

ion formed,atom,deprotonation enthalpy (kJ/mol)
CP(C)NCC(=O)[O-],O,1409
CP(C)[N-]CC(=O)O,N,1465
CP(C)N[CH-]C(=O)O,C,1510